Proton affinities of C=C(C)CC(=O)NC (calculated, gas phase, 298.15 K, from a machine-learned potential, ±0.5 kcal/mol)

ion formed: atom | proton affinity (kcal/mol)
C=C(C)CC(=[OH+])NC: O | 217.8